## Bond dissociation enthalpies of CCCF, calculated (isolated molecules, 298.15 K, machine-learned potential, ±0.4 kcal/mol)

bond: radicals formed, bond dissociation enthalpy (kcal/mol)
- C-F: [CH2]CC + fluorine atom ([F]), 113.3
- C-H: [CH2]CCF + hydrogen atom ([H]), 101.7
- C-H: C[CH]CF + hydrogen atom ([H]), 99.7
- C-H: CC[CH]F + hydrogen atom ([H]), 99.6
- C-C: ethyl radical ([CH2]C) + [CH2]F, 91.7
- C-C: methyl radical ([CH3]) + [CH2]CF, 90.7